# Calculated bond strengths (gas phase, 298.15 K, from a machine-learned potential, ±2 kJ/mol)

## CCC1CC(S(=O)(=O)Nc2cccs2)C(CSc2ccccc2)S1

bond  radicals formed                                                      bond dissociation enthalpy (kJ/mol)
C-H   CCC1CC(S(=O)(=O)Nc2cc[c]s2)C(CSc2ccccc2)S1 + hydrogen atom, [H]      498.4
C-H   CCC1CC(S(=O)(=O)Nc2c[c]cs2)C(CSc2ccccc2)S1 + hydrogen atom, [H]      491.6
C-H   CCC1CC(S(=O)(=O)Nc2[c]ccs2)C(CSc2ccccc2)S1 + hydrogen atom, [H]      491.6
C-H   CCC1CC(S(=O)(=O)Nc2cccs2)C(CSc2cc[c]cc2)S1 + hydrogen atom, [H]      482.9
C-H   CCC1CC(S(=O)(=O)Nc2cccs2)C(CSc2c[c]ccc2)S1 + hydrogen atom, [H]      480.2
C-H   CCC1CC(S(=O)(=O)Nc2cccs2)C(CSc2[c]cccc2)S1 + hydrogen atom, [H]      478.6
C-N   CCC1CC(S([NH])(=O)=O)C(CSc2ccccc2)S1 + [c]1cccs1                     456.3
C-H   [CH2]CC1CC(S(=O)(=O)Nc2cccs2)C(CSc2ccccc2)S1 + hydrogen atom, [H]    434.5
C-H   CCC1[CH]C(S(=O)(=O)Nc2cccs2)C(CSc2ccccc2)S1 + hydrogen atom, [H]     421.5
C-H   C[CH]C1CC(S(=O)(=O)Nc2cccs2)C(CSc2ccccc2)S1 + hydrogen atom, [H]     417.4
C-H   CCC1C[C](S(=O)(=O)Nc2cccs2)C(CSc2ccccc2)S1 + hydrogen atom, [H]      403.1
C-H   CCC1CC(S(=O)(=O)Nc2cccs2)C([CH]Sc2ccccc2)S1 + hydrogen atom, [H]     390.9
C-H   CC[C]1CC(S(=O)(=O)Nc2cccs2)C(CSc2ccccc2)S1 + hydrogen atom, [H]      389.0
C-C   methyl radical, [CH3] + [CH2]C1CC(S(=O)(=O)Nc2cccs2)C(CSc2ccccc2)S1  383.2
C-S   CCC1CC(S(=O)(=O)Nc2cccs2)C(C[S])S1 + phenyl radical, [c]1ccccc1      379.8
C-H   CCC1CC(S(=O)(=O)Nc2cccs2)[C](CSc2ccccc2)S1 + hydrogen atom, [H]      379.3
N-H   CCC1CC(S(=O)(=O)[N]c2cccs2)C(CSc2ccccc2)S1 + hydrogen atom, [H]      353.9
C-C   ethyl radical, [CH2]C + O=S(=O)(Nc1cccs1)C1C[CH]SC1CSc1ccccc1        345.7
C-S   CCC1C[CH]C(CSc2ccccc2)S1 + O=[S](=O)Nc1cccs1                         322.9
C-C   CCC1CC(S(=O)(=O)Nc2cccs2)[CH]S1 + [CH2]Sc1ccccc1                     315.8
C-S   [CH2]C1SC(CC)CC1S(=O)(=O)Nc1cccs1 + [S]c1ccccc1                      294.7
N-S   CCC1CC([S](=O)=O)C(CSc2ccccc2)S1 + [NH]c1cccs1                       230.3

## OCCSc1nnns1

bond  radicals formed                          bond dissociation enthalpy (kJ/mol)
O-H   [O]CCSc1nnns1 + hydrogen atom, [H]       443.4
C-H   OC[CH]Sc1nnns1 + hydrogen atom, [H]      406.2
C-O   hydroxyl radical, [OH] + [CH2]CSc1nnns1  392.6
C-S   OCC[S] + [c]1nnns1                       385.3
C-H   O[CH]CSc1nnns1 + hydrogen atom, [H]      375.1
C-C   [CH2]O + [CH2]Sc1nnns1                   347.0
C-S   [CH2]CO + [S]c1nnns1                     320.7

## CS(=O)(=O)c1cccc(Br)n1

bond  radicals formed                                  bond dissociation enthalpy (kJ/mol)
C-H   CS(=O)(=O)c1[c]ccc(Br)n1 + hydrogen atom, [H]    488.3
C-H   CS(=O)(=O)c1cc[c]c(Br)n1 + hydrogen atom, [H]    481.1
C-H   CS(=O)(=O)c1c[c]cc(Br)n1 + hydrogen atom, [H]    472.2
C-H   [CH2]S(=O)(=O)c1cccc(Br)n1 + hydrogen atom, [H]  438.7
C-Br  CS(=O)(=O)c1ccc[c]n1 + bromine atom, [Br]        325.9
C-S   C[S](=O)=O + Brc1ccc[c]n1                        320.5
C-S   methyl radical, [CH3] + O=[S](=O)c1cccc(Br)n1    308.2

## C=CNC(C=C)C(F)(F)F

bond  radicals formed                             bond dissociation enthalpy (kJ/mol)
C-F   C=CNC(C=C)[C](F)F + fluorine atom, [F]      532.0
C-H   [CH]=CNC(C=C)C(F)(F)F + hydrogen atom, [H]  471.4
C-H   [CH]=CC(NC=C)C(F)(F)F + hydrogen atom, [H]  468.6
C-H   C=[C]C(NC=C)C(F)(F)F + hydrogen atom, [H]   457.5
C-H   C=[C]NC(C=C)C(F)(F)F + hydrogen atom, [H]   448.9
C-N   vinyl radical, [CH]=C + C=CC([NH])C(F)(F)F  420.4
C-C   C=CN[CH]C(F)(F)F + vinyl radical, [CH]=C    376.9
N-H   C=C[N]C(C=C)C(F)(F)F + hydrogen atom, [H]   360.2
C-H   C=CN[C](C=C)C(F)(F)F + hydrogen atom, [H]   334.9
C-C   C=C[CH]NC=C + F[C](F)F                      317.4
C-N   C=C[NH] + C=C[CH]C(F)(F)F                   239.4

## CC(=O)OC1CCC=CC1CCO

bond  radicals formed                                  bond dissociation enthalpy (kJ/mol)
C-H   CC(=O)OC1CCC=[C]C1CCO + hydrogen atom, [H]       461.0
C-H   CC(=O)OC1CC[C]=CC1CCO + hydrogen atom, [H]       460.0
O-H   CC(=O)OC1CCC=CC1CC[O] + hydrogen atom, [H]       445.5
C-H   CC(=O)OC1[CH]CC=CC1CCO + hydrogen atom, [H]      420.3
C-H   CC(=O)O[C]1CCC=CC1CCO + hydrogen atom, [H]       420.2
C-O   acetyl radical, C[C]=O + [O]C1CCC=CC1CCO         418.2
C-H   CC(=O)OC1CCC=CC1[CH]CO + hydrogen atom, [H]      414.8
C-H   [CH2]C(=O)OC1CCC=CC1CCO + hydrogen atom, [H]     412.7
C-O   [CH2]CC1C=CCCC1OC(C)=O + hydroxyl radical, [OH]  397.9
C-C   methyl radical, [CH3] + O=[C]OC1CCC=CC1CCO       395.7
C-H   CC(=O)OC1CCC=CC1C[CH]O + hydrogen atom, [H]      389.5
C-O   CC([O])=O + OCCC1[CH]CCC=C1                      383.2
C-C   [CH2]C1C=CCCC1OC(C)=O + [CH2]O                   369.5
C-H   CC(=O)OC1C[CH]C=CC1CCO + hydrogen atom, [H]      359.6
C-H   CC(=O)OC1CCC=C[C]1CCO + hydrogen atom, [H]       350.7
C-C   CC(=O)OC1[CH]C=CCC1 + [CH2]CO                    316.8